Electron affinities of radicals (calculated, gas phase, 298.15 K, from a machine-learned potential, ±0.4 kcal/mol):

radical: anion; electron affinity (kcal/mol)
N#C[C]1CCN1: N#C[C-]1CCN1; 19.9
N#CC1CC[N]1: N#CC1CC[N-]1; 32.8
[NH]C1CCN1: [NH-]C1CCN1; 28.0
NC1CC[N]1: NC1CC[N-]1; 19.2
[O]C(=O)C1CCN1: O=C([O-])C1CCN1; 83.7
O=C(O)[C]1CCN1: O=C(O)[C-]1CCN1; 21.9
[O]C(=O)CC1CCN1: O=C([O-])CC1CCN1; 81.7
O=C(O)[CH]C1CCN1: O=C(O)[CH-]C1CCN1; 44.5
O=C[C]1CCN1: O=C[C-]1CCN1; 23.1
O=CC1CC[N]1: O=CC1CC[N-]1; 28.3